Reaction energies (computed, isolated molecules, 298.15 K, from a machine-learned potential, ±0.7 kcal/mol)

reaction: type; reaction enthalpy (kcal/mol)
- C#CCN(C)C(=O)CC(C)C + hydrogen ([H][H]) → C=CCN(C)C(=O)CC(C)C: hydrogenation of the C#C bond to C=C; -42.9
- C#CCN(C)C(=O)CC(C)C + chlorine (ClCl) → C#CCN(C)C(=O)CC(C)CCl + hydrogen chloride (Cl): chlorination of a saturated carbon; -29.3
- C#CCN(C)C(=O)CC(C)C + water (O) → C#CCNC + CC(C)CC(=O)O: hydrolysis of the C(=O)-N bond; 4.1
- C#CCN(C)C(=O)CC(C)C + methane (C) → C#CCN(C)C(=O)CCC + ethane (CC): exchange of groups with methane; 4.4